Proton affinities, calculated (isolated molecules, 298.15 K, ±1.8 kJ/mol)

COCC=CSC:

ion formed: atom; proton affinity (kJ/mol)
- C[OH+]CC=CSC: O; 860.4
- COCC=C[SH+]C: S; 851.7

COOC=CC#N:

- COOC=CC#[NH+]: N; 831.1
- C[OH+]OC=CC#N: O; 716.7
- CO[OH+]C=CC#N: O; 684.2

COOC=CC(N)=O:

- COOC=CC(N)=[OH+]: O; 906.1

CP(C)(=O)C=CC(=O)O:

- CP(C)(=[OH+])C=CC(=O)O: O; 935.5

CP(C)(=O)C=CCO:

- CP(C)(=[OH+])C=CCO: O; 947.6

CP(C)C=CC=O:

- C[PH+](C)C=CC=O: P; 939.5
- CP(C)C=CC=[OH+]: O; 877.6

CP(C)C=CCO:

- C[PH+](C)C=CCO: P; 969.7
- CP(C)C=CC[OH2+]: O; 803.6

CP(C)C=CCl:

- C[PH+](C)C=CCl: P; 935.2